## Reaction enthalpies from bond strengths (calculated, isolated molecules, 298.15 K, bond dissociation enthalpies in kcal/mol, from a machine-learned potential, ±0.6 kcal/mol)

CCCNS(=O)(=O)c1cccc(SC)c1 + O → CCCNS(=O)(=O)c1cccc(O)c1 + CS; broken C-S in CCCNS(=O)(=O)c1cccc(SC)c1 87.2, O-H in O 118.6; formed C-O in CCCNS(=O)(=O)c1cccc(O)c1 112.0, S-H in CS 86.1; ΔH 205.8 - 198.1 = 7.7 kcal/mol

COC(=O)CCCCCC(C)(C)C + [H][H] → C + COC(=O)CCCCCC(C)C; broken C-C in COC(=O)CCCCCC(C)(C)C 87.0, H-H in [H][H] 104.1; formed C-H in C 104.7, C-H in COC(=O)CCCCCC(C)C 96.6; ΔH 191.1 - 201.3 = -10.2 kcal/mol

O=[N+]([O-])c1csc(F)n1 + ClCl → O=[N+]([O-])c1nc(F)sc1Cl + Cl; broken C-H in O=[N+]([O-])c1csc(F)n1 121.2, Cl-Cl in ClCl 57.8; formed C-Cl in O=[N+]([O-])c1nc(F)sc1Cl 96.0, H-Cl in Cl 103.0; ΔH 179.0 - 199.0 = -20.0 kcal/mol

CC(=O)CC(O)Oc1ccccc1 + CCl → C + CC(=O)CC(O)Oc1cccc(Cl)c1; broken H-C in CC(=O)CC(O)Oc1ccccc1 112.4, C-Cl in CCl 83.6; formed H-C in C 104.7, C-Cl in CC(=O)CC(O)Oc1cccc(Cl)c1 96.8; ΔH 196.0 - 201.5 = -5.5 kcal/mol